Calculated enthalpies of isomers (gas phase, 298.15 K)

**C5H6O5 (±0.009 eV)**

{"isomer": "O=C1O[C@H](C(=O)O)C[C@H]1O", "delta_h_relative_to_the_lowest_isomer_listed_ev": 0.000}
{"isomer": "O=C(O)[C@H]1C[C@@H](O)C(=O)O1", "delta_h_relative_to_the_lowest_isomer_listed_ev": 0.049}

**C8H16O2S (±0.02 eV)**

{"isomer": "COC(=O)CSCC(C)(C)C", "delta_h_relative_to_the_lowest_isomer_listed_ev": 0.000}
{"isomer": "CSCCCCCOC(C)=O", "delta_h_relative_to_the_lowest_isomer_listed_ev": 0.028}

**C14H13NO2 (±0.012 eV)**

{"isomer": "C=C/C=C(/C(=O)COC)c1ccc(C#N)cc1", "delta_h_relative_to_the_lowest_isomer_listed_ev": 0.000}
{"isomer": "C=C/C=C(\\C(=O)COC)c1ccc(C#N)cc1", "delta_h_relative_to_the_lowest_isomer_listed_ev": 0.056}

**C6H12O4S (±0.009 eV)**

{"isomer": "COC[C@H](OC(C)=O)[S@](C)=O", "delta_h_relative_to_the_lowest_isomer_listed_ev": 0.000}
{"isomer": "COC[C@H](OC(C)=O)[S@@](C)=O", "delta_h_relative_to_the_lowest_isomer_listed_ev": 0.009}

**C5H6ClNO2 (±0.018 eV)**

{"isomer": "O=C1C[C@H](CCl)C(=O)N1", "delta_h_relative_to_the_lowest_isomer_listed_ev": 0.000}
{"isomer": "N#CCC[C@H](Cl)C(=O)O", "delta_h_relative_to_the_lowest_isomer_listed_ev": 0.773}
{"isomer": "N#C[C@H](Cl)CCC(=O)O", "delta_h_relative_to_the_lowest_isomer_listed_ev": 0.798}
{"isomer": "C#CCOC(=O)NCCl", "delta_h_relative_to_the_lowest_isomer_listed_ev": 2.484}
{"isomer": "C#CCNC(=O)OCCl", "delta_h_relative_to_the_lowest_isomer_listed_ev": 2.518}
{"isomer": "CC#CN[C@H](Cl)C(=O)O", "delta_h_relative_to_the_lowest_isomer_listed_ev": 2.543}
{"isomer": "C#CCOC(=O)[C@H](N)Cl", "delta_h_relative_to_the_lowest_isomer_listed_ev": 2.793}
{"isomer": "C#C[C@H](N)C(=O)OCCl", "delta_h_relative_to_the_lowest_isomer_listed_ev": 2.962}
{"isomer": "CC#C[C@H](NCl)C(=O)O", "delta_h_relative_to_the_lowest_isomer_listed_ev": 3.386}
{"isomer": "C#CC[C@H](NCl)C(=O)O", "delta_h_relative_to_the_lowest_isomer_listed_ev": 3.416}
{"isomer": "C#CC[C@H](Cl)C[N+](=O)[O-]", "delta_h_relative_to_the_lowest_isomer_listed_ev": 5.407}
{"isomer": "C#CCC[C@H](Cl)[N+](=O)[O-]", "delta_h_relative_to_the_lowest_isomer_listed_ev": 5.534}

**C14H18N4O4 (±0.014 eV)**

{"isomer": "O=C(Oc1nnc2c(n1)CCCC2)[C@@]1(CO)C[C@@H](/C=N/O)C1", "delta_h_relative_to_the_lowest_isomer_listed_ev": 0.000}
{"isomer": "O=C(Oc1nnc2c(n1)CCCC2)[C@@]1(CO)C[C@H](/C=N/O)C1", "delta_h_relative_to_the_lowest_isomer_listed_ev": 0.002}
{"isomer": "O=C(Oc1nnc2c(n1)CCCC2)[C@@]1(CO)C[C@@H](/C=N\\O)C1", "delta_h_relative_to_the_lowest_isomer_listed_ev": 0.018}
{"isomer": "O=C(Oc1nnc2c(n1)CCCC2)[C@@]1(CO)C[C@H](/C=N\\O)C1", "delta_h_relative_to_the_lowest_isomer_listed_ev": 0.022}

**C9H10ClNO (±0.01 eV)**

{"isomer": "C=C[C@H](Cl)N/C=C\\c1ccco1", "delta_h_relative_to_the_lowest_isomer_listed_ev": 0.000}
{"isomer": "C=C[C@H](Cl)N/C=C/c1ccco1", "delta_h_relative_to_the_lowest_isomer_listed_ev": 0.098}

**C17H26FN3O2 (±0.014 eV)**

{"isomer": "C#C[C@]1(NC(=O)CN)[C@H](F)C[C@H]2CCC[C@@H]3CCC[C@@H](NO)[C@@]321", "delta_h_relative_to_the_lowest_isomer_listed_ev": 0.000}
{"isomer": "C#C[C@]1(NC(=O)CN)[C@H](F)C[C@H]2CCC[C@H]3CCC[C@H](NO)[C@@]321", "delta_h_relative_to_the_lowest_isomer_listed_ev": 0.143}
{"isomer": "C#C[C@]1(NC(=O)CN)[C@H](F)C[C@@H]2CCC[C@@H]3CCC[C@H](NO)[C@@]321", "delta_h_relative_to_the_lowest_isomer_listed_ev": 0.356}
{"isomer": "C#C[C@]1(NC(=O)CN)[C@H](F)C[C@H]2CCC[C@@H]3CCC[C@@H](NO)[C@]321", "delta_h_relative_to_the_lowest_isomer_listed_ev": 0.756}